# Calculated reaction enthalpies from bond strengths (isolated molecules, 298.15 K, bond dissociation enthalpies in kJ/mol, machine-learned potential, ±2 kJ/mol)

CS(=O)(=O)c1cnc(N)nc1 + OO (hydrogen peroxide) → NO (hydroxylamine) + CS(=O)(=O)c1cnc(O)nc1
Broken: N-C in CS(=O)(=O)c1cnc(N)nc1 479.5, O-O in OO (hydrogen peroxide) 209.5
Formed: N-O in NO (hydroxylamine) 265.9, C-O in CS(=O)(=O)c1cnc(O)nc1 500.1
ΔH = 689.0 - 766.0 = -77.0 kJ/mol